# Cd10 clusters (±0.05 eV), calculated

| isomer | shape | relative energy (eV) |
| --- | --- | --- |
| A | round | 0.0 |
| B | round | 0.1 |
| C | round | 0.2 |

Isomer A (Å):
10
Cd10
Cd     -0.916      1.860      1.511
Cd     -1.427     -1.142      0.905
Cd     -0.202      3.333     -1.057
Cd      0.582      0.764     -2.414
Cd      1.858      1.597      0.289
Cd      1.334     -1.402     -0.319
Cd      1.027     -0.286      2.473
Cd     -3.709      0.734      1.403
Cd     -1.117     -1.690     -2.063
Cd     -2.188      1.027     -1.182

Isomer B (Å):
10
Cd10
Cd     -3.981     -0.832      0.829
Cd      1.134     -0.282      1.953
Cd     -1.442     -2.182      1.477
Cd      0.893     -2.034     -0.783
Cd     -2.020     -0.728     -1.374
Cd      1.290     -3.223      1.885
Cd      0.707      2.624      1.677
Cd      0.250     -0.551     -3.253
Cd      0.591      1.180     -0.893
Cd     -1.767      1.055      1.324

Isomer C (Å):
Cd (1.45, 2.96, -2.02); Cd (1.57, 1.34, 1.95); Cd (0.73, 0.02, -2.52); Cd (2.42, -0.71, -0.12); Cd (3.59, 2.04, -0.14); Cd (0.21, -2.54, -1.03); Cd (-1.40, 2.13, -2.30); Cd (-1.35, 1.30, 2.70); Cd (-0.43, 3.01, 0.40); Cd (-0.79, -0.05, 0.16)